Conformers (computed, gas phase, atoms numbered as in the SMILES, hydrogens last, ±0.4 kJ/mol)

N#CCCSCc1ccc(C#N)cc1:

| conformer | shape | ΔE (kJ/mol) |
| --- | --- | --- |
| 1 | C2-C3-C4-S5 179°; C3-C4-S5-C6 72°; C4-S5-C6-C7 57°; S5-C6-C7-C8 -113° | 0.0 |
| 2 | C2-C3-C4-S5 -179°; C3-C4-S5-C6 92°; C4-S5-C6-C7 -61°; S5-C6-C7-C8 108° | 0.1 |
| 3 | C2-C3-C4-S5 -62°; C3-C4-S5-C6 92°; C4-S5-C6-C7 -176°; S5-C6-C7-C8 95° | 2.2 |
| 4 | C2-C3-C4-S5 -61°; C3-C4-S5-C6 -67°; C4-S5-C6-C7 -56°; S5-C6-C7-C8 -62° | 2.3 |
| 5 | C2-C3-C4-S5 179°; C3-C4-S5-C6 -180°; C4-S5-C6-C7 -62°; S5-C6-C7-C8 -70° | 2.9 |

CC(=O)Oc1ccc(N)nc1:

| conformer | shape | ΔE (kJ/mol) |
| --- | --- | --- |
| 1 | C1-C2-O4-C5 -180°; C2-O4-C5-C6 -61°; C7-C8-N9-H17 -164° | 0.0 |
| 2 | C1-C2-O4-C5 -180°; C2-O4-C5-C6 -114°; C7-C8-N9-H17 30° | 1.2 |
| 3 | C1-C2-O4-C5 0°; C2-O4-C5-C6 -95°; C7-C8-N9-H17 -164° | 16.8 |

CCCCc1ccc(N)cc1:

| conformer | shape | ΔE (kJ/mol) |
| --- | --- | --- |
| 1 | C1-C2-C3-C4 -180°; C2-C3-C4-C5 -63°; C3-C4-C5-C6 -74°; C7-C8-N9-H23 -156° | 0.0 |
| 2 | C1-C2-C3-C4 -180°; C2-C3-C4-C5 -180°; C3-C4-C5-C6 -89°; C7-C8-N9-H23 -26° | 0.2 |
| 3 | C1-C2-C3-C4 -64°; C2-C3-C4-C5 -61°; C3-C4-C5-C6 -71°; C7-C8-N9-H23 28° | 1.6 |
| 4 | C1-C2-C3-C4 62°; C2-C3-C4-C5 175°; C3-C4-C5-C6 85°; C7-C8-N9-H23 -156° | 2.8 |
| 5 | C1-C2-C3-C4 86°; C2-C3-C4-C5 -62°; C3-C4-C5-C6 109°; C7-C8-N9-H23 27° | 7.2 |

C=C(C)/C=C/C(O)O:

| conformer | shape | ΔE (kJ/mol) |
| --- | --- | --- |
| 1 | C1-C2-C4-C5 -180°; C4-C5-C6-O7 0°; C5-C6-O7-H17 -178°; C5-C6-O8-H18 53° | 0.0 |
| 2 | C1-C2-C4-C5 180°; C4-C5-C6-O7 17°; C5-C6-O7-H17 56°; C5-C6-O8-H18 177° | 0.5 |
| 3 | C1-C2-C4-C5 179°; C4-C5-C6-O7 105°; C5-C6-O7-H17 54°; C5-C6-O8-H18 -178° | 3.6 |
| 4 | C1-C2-C4-C5 -180°; C4-C5-C6-O7 -7°; C5-C6-O7-H17 -59°; C5-C6-O8-H18 40° | 9.7 |